Computed enthalpies of isomers (isolated molecules, 298.15 K, machine-learned potential, ±0.4 kcal/mol):

C6H15NO2S

| isomer | ΔH relative to the lowest isomer listed (kcal/mol) |
| --- | --- |
| C[C@H](CN)CCS(C)(=O)=O | 6.2 |
| CC(C)(CN)CS(C)(=O)=O | 4.1 |
| CC[C@H](CN)CS(C)(=O)=O | 7.1 |
| COC(CCN)(OC)SC | 24.7 |
| CC(C)(C)CNS(C)(=O)=O | 0.0 |

C15H28N2O3SSi

| isomer | ΔH relative to the lowest isomer listed (kcal/mol) |
| --- | --- |
| C#CN1[C@](N)(S(C)(=O)=O)[C@@H]([Si](C)(C)CCC)[C@H]2[C@H](O)C[C@@]21C | 31.5 |
| C#CN1[C@](N)(S(C)(=O)=O)[C@H]([Si](C)(C)CCC)[C@@H]2[C@@H](O)C[C@@]21C | 4.2 |
| C#CN1[C@](N)(S(C)(=O)=O)[C@@H]([Si](C)(C)CCC)[C@@H]2[C@H](O)C[C@@]21C | 0.0 |
| C#CN1[C@](N)(S(C)(=O)=O)[C@@H]([Si](C)(C)CCC)[C@H]2[C@@H](O)C[C@@]21C | 33.8 |